# Conformers (computed, isolated molecules, atoms numbered as in the SMILES, hydrogens last, ±0.004 eV)

## C#CCN(CC)c1oncc1[Si@@](C)(CN)CO

{"conformer": "1", "shape": "C2-C3-N4-C5 51°; C3-N4-C5-C6 69°; C3-N4-C7-O8 3°; C10-C11-Si12-C13 125°; C11-Si12-C14-N15 56°; hydrogen bond O17-H···N15 2.02 Å", "delta_e_ev": 0.000}
{"conformer": "2", "shape": "C2-C3-N4-C5 -176°; C3-N4-C5-C6 70°; C3-N4-C7-O8 49°; C10-C11-Si12-C13 130°; C11-Si12-C14-N15 57°; hydrogen bond O17-H···N15 2.02 Å", "delta_e_ev": 0.073}
{"conformer": "3", "shape": "C2-C3-N4-C5 62°; C3-N4-C5-C6 166°; C3-N4-C7-O8 99°; C10-C11-Si12-C13 -113°; C11-Si12-C14-N15 52°", "delta_e_ev": 0.119}
{"conformer": "4", "shape": "C2-C3-N4-C5 -70°; C3-N4-C5-C6 170°; C3-N4-C7-O8 92°; C10-C11-Si12-C13 -22°; C11-Si12-C14-N15 -52°", "delta_e_ev": 0.164}
{"conformer": "5", "shape": "C2-C3-N4-C5 -176°; C3-N4-C5-C6 71°; C3-N4-C7-O8 49°; C10-C11-Si12-C13 122°; C11-Si12-C14-N15 175°; hydrogen bond O17-H···N15 2.03 Å", "delta_e_ev": 0.179}

## C#CCN(c1nnc[nH]1)[C@@H]1CC[C@@H](C)CN1C(=O)O

{"conformer": "1", "shape": "C2-C3-N4-C5 80°; C3-N4-C5-N6 -8°; C3-N4-C10-C11 35°; C15-N16-C17-O18 171°; N16-C17-O19-H36 -179°; hydrogen bond N9-H···O18 1.87 Å", "delta_e_ev": 0.000}
{"conformer": "2", "shape": "C2-C3-N4-C5 74°; C3-N4-C5-N6 116°; C3-N4-C10-C11 168°; C15-N16-C17-O18 2°; N16-C17-O19-H36 -179°", "delta_e_ev": 0.052}
{"conformer": "3", "shape": "C2-C3-N4-C5 -74°; C3-N4-C5-N6 -14°; C3-N4-C10-C11 35°; C15-N16-C17-O18 -172°; N16-C17-O19-H36 179°; hydrogen bond N9-H···O18 1.94 Å", "delta_e_ev": 0.053}
{"conformer": "4", "shape": "C2-C3-N4-C5 72°; C3-N4-C5-N6 166°; C3-N4-C10-C11 37°; C15-N16-C17-O18 -160°; N16-C17-O19-H36 177°", "delta_e_ev": 0.091}
{"conformer": "5", "shape": "C2-C3-N4-C5 73°; C3-N4-C5-N6 113°; C3-N4-C10-C11 176°; C15-N16-C17-O18 177°; N16-C17-O19-H36 -178°", "delta_e_ev": 0.131}

## C#CCN(c1nnc[nH]1)[C@@H]1CC[C@H](C)CN1C(=O)O

{"conformer": "1", "shape": "C2-C3-N4-C5 -155°; C3-N4-C5-N6 -10°; C3-N4-C10-C11 28°; C15-N16-C17-O18 171°; N16-C17-O19-H36 -179°; hydrogen bond N9-H···O18 1.87 Å", "delta_e_ev": 0.000}
{"conformer": "2", "shape": "C2-C3-N4-C5 -74°; C3-N4-C5-N6 -155°; C3-N4-C10-C11 -141°; C15-N16-C17-O18 176°; N16-C17-O19-H36 -179°", "delta_e_ev": 0.051}
{"conformer": "3", "shape": "C2-C3-N4-C5 -61°; C3-N4-C5-N6 -52°; C3-N4-C10-C11 179°; C15-N16-C17-O18 -179°; N16-C17-O19-H36 180°", "delta_e_ev": 0.079}
{"conformer": "4", "shape": "C2-C3-N4-C5 65°; C3-N4-C5-N6 43°; C3-N4-C10-C11 -58°; C15-N16-C17-O18 -2°; N16-C17-O19-H36 -180°", "delta_e_ev": 0.178}
{"conformer": "5", "shape": "C2-C3-N4-C5 74°; C3-N4-C5-N6 113°; C3-N4-C10-C11 177°; C15-N16-C17-O18 175°; N16-C17-O19-H36 -177°", "delta_e_ev": 0.183}

## C#CCN(c1nnsn1)C(F)(F)F

{"conformer": "1", "shape": "C2-C3-N4-C5 76°; C3-N4-C5-N6 21°; C3-N4-C10-F11 -149°", "delta_e_ev": 0.000}
{"conformer": "2", "shape": "C2-C3-N4-C5 76°; C3-N4-C5-N6 -167°; C3-N4-C10-F11 94°", "delta_e_ev": 0.020}